## Reaction enthalpies from bond strengths (computed, gas phase, 298.15 K, bond dissociation enthalpies in kJ/mol, ±2 kJ/mol)

CN(CC(=O)O)C(=O)CBr + N (ammonia) → NBr + CC(=O)N(C)CC(=O)O
Broken: Br-C in CN(CC(=O)O)C(=O)CBr 271.3, N-H in N (ammonia) 448.6
Formed: Br-N in NBr 217.8, C-H in CC(=O)N(C)CC(=O)O 413.6
ΔH = 719.9 - 631.4 = 88.5 kJ/mol

CC(CN)CN(C)C + N (ammonia) → CN (methylamine) + CN(C)CCCN
Broken: C-C in CC(CN)CN(C)C 373.6, N-H in N (ammonia) 448.6
Formed: C-N in CN (methylamine) 352.4, C-H in CN(C)CCCN 418.4
ΔH = 822.2 - 770.8 = 51.4 kJ/mol

CC(CC[N+](=O)[O-])O[N+](=O)[O-] + Br (hydrogen bromide) → O=[N+]([O-])CBr + CC(C)O[N+](=O)[O-]
Broken: C-C in CC(CC[N+](=O)[O-])O[N+](=O)[O-] 379.7, Br-H in Br (hydrogen bromide) 364.7
Formed: C-Br in O=[N+]([O-])CBr 265.3, C-H in CC(C)O[N+](=O)[O-] 430.0
ΔH = 744.4 - 695.3 = 49.1 kJ/mol

C1CSC2CCNC2C1 + Cl (hydrogen chloride) → ClC12CCNC1CCCS2 + [H][H] (hydrogen)
Broken: C-H in C1CSC2CCNC2C1 379.5, Cl-H in Cl (hydrogen chloride) 431.1
Formed: C-Cl in ClC12CCNC1CCCS2 325.9, H-H in [H][H] (hydrogen) 435.4
ΔH = 810.6 - 761.3 = 49.3 kJ/mol